# Proton affinities, computed (isolated molecules, 298.15 K, ±3 kJ/mol)

## COC1CCCC1S(N)(=O)=O

ion formed: atom | proton affinity (kJ/mol)
C[OH+]C1CCCC1S(N)(=O)=O: O | 862.8
COC1CCCC1S(N)(=O)=[OH+]: O | 857.5

## CC(=O)Oc1cc(C(C)=O)c([N+](=O)[O-])o1

CC(=O)Oc1cc(C(C)=[OH+])c([N+](=O)[O-])o1: O | 872.0
CC(=O)c1cc(OC(C)=[OH+])oc1[N+](=O)[O-]: O | 769.1

## Clc1cocn1

Clc1coc[nH+]1: N | 849.3

## Cc1ccc(CSC(=O)CC(C)(C)C)cc1

Cc1ccc(CSC(=[OH+])CC(C)(C)C)cc1: O | 878.7
Cc1ccc(C[SH+]C(=O)CC(C)(C)C)cc1: S | 828.3

## CC#Cc1cc(-c2ccc(C(F)(F)F)cc2)no1

CC#Cc1cc(-c2ccc(C(F)(F)F)cc2)[nH+]o1: N | 881.6